Computed positions (Å), relaxed molecules. Atoms in the order of the SMILES, hydrogens last

atom x y z
C1 0.612 -0.712 -2.698
C2 1.176 -0.585 -1.325
O3 2.285 -0.261 -1.018
O4 0.219 -0.917 -0.389
C5 0.421 -0.539 0.906
C6 0.800 0.866 1.214
S7 -0.313 2.105 0.472
C8 -1.865 1.367 0.987
O9 -0.234 1.951 -1.002
N10 0.126 -1.313 1.875
O11 -0.268 -2.575 1.431
H12 1.416 -0.666 -3.423
H13 -0.075 0.121 -2.841
H14 0.057 -1.642 -2.791
H15 1.783 1.114 0.818
H16 0.783 1.013 2.292
H17 -2.649 2.036 0.643
H18 -1.885 1.285 2.073
H19 -1.971 0.389 0.519
H20 -0.418 -3.038 2.258

Bonds of each atom but hydrogen, with their lengths:
C1: C2 1.490, H12 1.084, H13 1.089, H14 1.087
C2: C1 1.490, O3 1.195, O4 1.379
O3: C2 1.195
O4: C2 1.379, C5 1.364
C5: O4 1.364, C6 1.487, N10 1.275
C6: C5 1.487, S7 1.823, H15 1.088, H16 1.088
S7: C6 1.823, C8 1.794, O9 1.484
C8: S7 1.794, H17 1.087, H18 1.089, H19 1.089
O9: S7 1.484
N10: C5 1.275, O11 1.395
O11: N10 1.395, H20 0.960

Double bonds: C2=O3, C5=N10, S7=O9

SMILES: CC(=O)O/C(C[S@](C)=O)=N\O

atom x y z
C1 -1.221 -1.583 -2.391
N2 -1.021 -0.703 -1.259
C3 -1.167 -1.318 0.037
C4 -0.228 0.395 -1.447
C5 0.495 1.158 -0.589
C6 0.786 0.976 0.816
N7 1.466 1.862 1.442
C8 1.767 1.661 2.813
F9 1.267 0.477 3.358
H10 -0.439 -2.348 -2.462
H11 -1.217 -1.002 -3.309
H12 -2.184 -2.082 -2.301
H13 -0.258 -1.829 0.368
H14 -1.973 -2.047 -0.015
H15 -1.436 -0.564 0.775
H16 -0.228 0.717 -2.482
H17 0.942 2.042 -1.023
H18 0.455 0.081 1.331
H19 1.345 2.477 3.398
H20 2.849 1.633 2.943

Bonds of each atom but hydrogen, with their lengths:
C1: N2 1.448, H10 1.096, H11 1.086, H12 1.088
N2: C1 1.448, C3 1.442, C4 1.367
C3: N2 1.442, H13 1.094, H14 1.088, H15 1.089
C4: N2 1.367, C5 1.357, H16 1.084
C5: C4 1.357, C6 1.446, H17 1.081
C6: C5 1.446, N7 1.280, H18 1.084
N7: C6 1.280, C8 1.418
C8: N7 1.418, F9 1.396, H19 1.089, H20 1.090
F9: C8 1.396

Double bonds: C4=C5, C6=N7

SMILES: CN(C)/C=C\C=N\CF

atom x y z
N1 -2.526 -1.519 -0.961
C2 -1.691 -0.509 -0.310
C3 -0.247 -0.714 -0.766
O4 0.121 -2.057 -0.555
C5 0.677 0.198 -0.011
C6 1.413 -0.251 1.079
C7 2.203 0.659 1.772
N8 2.306 1.954 1.460
C9 1.598 2.371 0.406
C10 0.782 1.542 -0.353
H11 -3.393 -1.651 -0.462
H12 -2.763 -1.241 -1.904
H13 -1.729 -0.677 0.766
H14 -1.998 0.521 -0.506
H15 -0.180 -0.471 -1.836
H16 -0.676 -2.563 -0.762
H17 1.376 -1.289 1.370
H18 2.786 0.332 2.623
H19 1.693 3.420 0.155
H20 0.247 1.944 -1.203

Bonds of each atom but hydrogen, with their lengths:
N1: C2 1.463, H11 1.009, H12 1.011
C2: N1 1.463, C3 1.528, H13 1.090, H14 1.093
C3: C2 1.528, O4 1.408, C5 1.502, H15 1.099
O4: C3 1.408, H16 0.966
C5: C3 1.502, C6 1.390, C10 1.391
C6: C5 1.390, C7 1.390, H17 1.079
C7: C6 1.390, N8 1.336, H18 1.082
N8: C7 1.336, C9 1.336
C9: N8 1.336, C10 1.389, H19 1.083
C10: C5 1.391, C9 1.389, H20 1.082

Aromatic bonds: C5:C6, C5:C10, C6:C7, C7:N8, N8:C9, C9:C10

SMILES: NC[C@H](O)c1ccncc1